# Conformers of C#CCNC(=O)NCC(C)C, computed (isolated molecules, atoms numbered as in the SMILES, hydrogens last, machine-learned potential, ±0.4 kJ/mol)

| conformer | shape | ΔE (kJ/mol) |
| --- | --- | --- |
| 1 | C2-C3-N4-C5 -178°; C3-N4-C5-O6 11°; N4-C5-N7-C8 -169°; C5-N7-C8-C9 74°; N7-C8-C9-C10 60° | 0.00 |
| 2 | C2-C3-N4-C5 -78°; C3-N4-C5-O6 -159°; N4-C5-N7-C8 170°; C5-N7-C8-C9 -77°; N7-C8-C9-C10 -61° | 1.35 |
| 3 | C2-C3-N4-C5 -87°; C3-N4-C5-O6 -17°; N4-C5-N7-C8 173°; C5-N7-C8-C9 106°; N7-C8-C9-C10 -62° | 2.20 |
| 4 | C2-C3-N4-C5 175°; C3-N4-C5-O6 11°; N4-C5-N7-C8 -171°; C5-N7-C8-C9 95°; N7-C8-C9-C10 -62° | 2.30 |
| 5 | C2-C3-N4-C5 -176°; C3-N4-C5-O6 -11°; N4-C5-N7-C8 173°; C5-N7-C8-C9 108°; N7-C8-C9-C10 176° | 2.46 |